**Bond dissociation enthalpy by substituent (computed, gas phase, 298.15 K, machine-learned potential, ±2 kJ/mol)**

substituent	molecule	product	bond dissociation enthalpy (kJ/mol)
hydroxymethyl	O=C(NC(Cl)CO)c1ccccc1	O=C(NC(Cl)CO)c1c[c]ccc1 + [H]	473
methylsulfonyl	CS(=O)(=O)C(Cl)NC(=O)c1ccccc1	CS(=O)(=O)C(Cl)NC(=O)c1c[c]ccc1 + [H]	474
phenyl	O=C(NC(Cl)c1ccccc1)c1ccccc1	O=C(NC(Cl)c1ccccc1)c1c[c]ccc1 + [H]	472
dimethylamino	CN(C)C(Cl)NC(=O)c1ccccc1	CN(C)C(Cl)NC(=O)c1c[c]ccc1 + [H]	473
fluoro	O=C(NC(F)Cl)c1ccccc1	O=C(NC(F)Cl)c1c[c]ccc1 + [H]	473
mercapto	O=C(NC(S)Cl)c1ccccc1	O=C(NC(S)Cl)c1c[c]ccc1 + [H]	473
carbamoyl	NC(=O)C(Cl)NC(=O)c1ccccc1	NC(=O)C(Cl)NC(=O)c1c[c]ccc1 + [H]	473
acetoxy	CC(=O)OC(Cl)NC(=O)c1ccccc1	CC(=O)OC(Cl)NC(=O)c1c[c]ccc1 + [H]	473
methyl	CC(Cl)NC(=O)c1ccccc1	CC(Cl)NC(=O)c1c[c]ccc1 + [H]	473
acetamido	CC(=O)NC(Cl)NC(=O)c1ccccc1	CC(=O)NC(Cl)NC(=O)c1c[c]ccc1 + [H]	473
aminomethyl	NCC(Cl)NC(=O)c1ccccc1	NCC(Cl)NC(=O)c1c[c]ccc1 + [H]	472
methylthio	CSC(Cl)NC(=O)c1ccccc1	CSC(Cl)NC(=O)c1c[c]ccc1 + [H]	473

substituent	molecule	product	bond dissociation enthalpy (kJ/mol)
chloro	COC(=O)N1CCOC(Cl)C1	COC(=O)N1[CH]C(Cl)OCC1 + [H]	383
hydroxy	COC(=O)N1CCOC(O)C1	COC(=O)N1[CH]C(O)OCC1 + [H]	394
methoxy	COC(=O)N1CCOC(OC)C1	COC(=O)N1[CH]C(OC)OCC1 + [H]	402
carbamoyl	COC(=O)N1CCOC(C(N)=O)C1	COC(=O)N1[CH]C(C(N)=O)OCC1 + [H]	400
methoxycarbonyl	COC(=O)C1CN(C(=O)OC)CCO1	COC(=O)C1[CH]N(C(=O)OC)CCO1 + [H]	396
dimethylamino	COC(=O)N1CCOC(N(C)C)C1	COC(=O)N1[CH]C(N(C)C)OCC1 + [H]	389
acetoxy	COC(=O)N1CCOC(OC(C)=O)C1	COC(=O)N1[CH]C(OC(C)=O)OCC1 + [H]	398
amino	COC(=O)N1CCOC(N)C1	COC(=O)N1[CH]C(N)OCC1 + [H]	394
ethyl	CCC1CN(C(=O)OC)CCO1	CCC1[CH]N(C(=O)OC)CCO1 + [H]	394
carboxy	COC(=O)N1CCOC(C(=O)O)C1	COC(=O)N1[CH]C(C(=O)O)OCC1 + [H]	396
trifluoromethyl	COC(=O)N1CCOC(C(F)(F)F)C1	COC(=O)N1[CH]C(C(F)(F)F)OCC1 + [H]	396
isopropyl	COC(=O)N1CCOC(C(C)C)C1	COC(=O)N1[CH]C(C(C)C)OCC1 + [H]	395

substituent	molecule	product	bond dissociation enthalpy (kJ/mol)
4-(trifluoromethyl)phenyl	OCNC(=S)Nc1ccc(C(F)(F)F)cc1	[NH]CO + FC(F)(F)c1ccc(N[C]=S)cc1	384
dimethylphosphino	CP(C)NC(=S)NCO	CP(C)N[C]=S + [NH]CO	400
4-nitrophenyl	O=[N+]([O-])c1ccc(NC(=S)NCO)cc1	O=[N+]([O-])c1ccc(N[C]=S)cc1 + [NH]CO	383
methylsulfinyl	CS(=O)NC(=S)NCO	CS(=O)N[C]=S + [NH]CO	388
2-thienyl	OCNC(=S)Nc1cccs1	[NH]CO + S=[C]Nc1cccs1	395
H	NC(=S)NCO	N[C]=S + [NH]CO	392